## Bond dissociation enthalpy by substituent, computed (isolated molecules, 298.15 K, ±0.6 kcal/mol)

substituent: molecule | product | bond dissociation enthalpy (kcal/mol)
2-furyl: COC(=O)C(=O)CCC(=O)c1ccco1 | COC(=O)[C]=O + [CH2]CC(=O)c1ccco1 | 85.4
H: COC(=O)C(=O)CCC=O | COC(=O)[C]=O + [CH2]CC=O | 86.2
silyl: COC(=O)C(=O)CCC(=O)[SiH3] | COC(=O)[C]=O + [CH2]CC(=O)[SiH3] | 86.4
2-hydroxyethyl: COC(=O)C(=O)CCC(=O)CCO | COC(=O)[C]=O + [CH2]CC(=O)CCO | 86.7
phenoxy: COC(=O)C(=O)CCC(=O)Oc1ccccc1 | COC(=O)[C]=O + [CH2]CC(=O)Oc1ccccc1 | 86.8
4-aminophenyl: COC(=O)C(=O)CCC(=O)c1ccc(N)cc1 | COC(=O)[C]=O + [CH2]CC(=O)c1ccc(N)cc1 | 87.0
dimethylphosphino: COC(=O)C(=O)CCC(=O)P(C)C | COC(=O)[C]=O + [CH2]CC(=O)P(C)C | 87.5

dimethylamino: COC(=O)c1ccc2ccc(N(C)C)nc2c1 | COC(=O)c1[c]c2nc(N(C)C)ccc2cc1 + [H] | 115.5
amino: COC(=O)c1ccc2ccc(N)nc2c1 | COC(=O)c1[c]c2nc(N)ccc2cc1 + [H] | 115.7
acetamido: COC(=O)c1ccc2ccc(NC(C)=O)nc2c1 | COC(=O)c1[c]c2nc(NC(C)=O)ccc2cc1 + [H] | 115.7
cyclopropyl: COC(=O)c1ccc2ccc(C3CC3)nc2c1 | COC(=O)c1[c]c2nc(C3CC3)ccc2cc1 + [H] | 115.7
ethyl: CCc1ccc2ccc(C(=O)OC)cc2n1 | CCc1ccc2ccc(C(=O)OC)[c]c2n1 + [H] | 115.8
vinyl: C=Cc1ccc2ccc(C(=O)OC)cc2n1 | C=Cc1ccc2ccc(C(=O)OC)[c]c2n1 + [H] | 115.9
mercapto: COC(=O)c1ccc2ccc(S)nc2c1 | COC(=O)c1[c]c2nc(S)ccc2cc1 + [H] | 115.9
carboxy: COC(=O)c1ccc2ccc(C(=O)O)nc2c1 | COC(=O)c1[c]c2nc(C(=O)O)ccc2cc1 + [H] | 116.0
formyl: COC(=O)c1ccc2ccc(C=O)nc2c1 | COC(=O)c1[c]c2nc(C=O)ccc2cc1 + [H] | 116.1
ethynyl: C#Cc1ccc2ccc(C(=O)OC)cc2n1 | C#Cc1ccc2ccc(C(=O)OC)[c]c2n1 + [H] | 116.1
methoxycarbonyl: COC(=O)c1ccc2ccc(C(=O)OC)nc2c1 | COC(=O)c1[c]c2nc(C(=O)OC)ccc2cc1 + [H] | 116.1
bromo: COC(=O)c1ccc2ccc(Br)nc2c1 | COC(=O)c1[c]c2nc(Br)ccc2cc1 + [H] | 116.2

fluoro: N#CC(N)C(=O)OCF | N#C[C](N)C(=O)OCF + [H] | 72.5
cyano: N#CCOC(=O)C(N)C#N | N#CCOC(=O)[C](N)C#N + [H] | 72.6
nitro: N#CC(N)C(=O)OC[N+](=O)[O-] | N#C[C](N)C(=O)OC[N+](=O)[O-] + [H] | 72.7
hydroxy: N#CC(N)C(=O)OCO | N#C[C](N)C(=O)OCO + [H] | 72.8
carbamoyl: N#CC(N)C(=O)OCC(N)=O | N#C[C](N)C(=O)OCC(N)=O + [H] | 73.1
mercapto: N#CC(N)C(=O)OCS | N#C[C](N)C(=O)OCS + [H] | 73.2
H: COC(=O)C(N)C#N | COC(=O)[C](N)C#N + [H] | 73.5
acetyl: CC(=O)COC(=O)C(N)C#N | CC(=O)COC(=O)[C](N)C#N + [H] | 73.7
methyl: CCOC(=O)C(N)C#N | CCOC(=O)[C](N)C#N + [H] | 73.8
isopropyl: CC(C)COC(=O)C(N)C#N | CC(C)COC(=O)[C](N)C#N + [H] | 73.8
tert-butyl: CC(C)(C)COC(=O)C(N)C#N | CC(C)(C)COC(=O)[C](N)C#N + [H] | 73.8
dimethylamino: CN(C)COC(=O)C(N)C#N | CN(C)COC(=O)[C](N)C#N + [H] | 74.3